## Geometry and vibrations (computed, gas phase, Å, at the energy minimum)

### C[C@]1(CCO)NC[C@@H]2SCC[C@@H]2O1, C9H17NO2S

30
C[C@]1(CCO)NC[C@@H]2SCC[C@@H]2O1 C9H17NO2S
C -2.0721 -1.0072 -0.0862
C -1.0254 0.0172 -0.4955
C -1.5811 1.4413 -0.5220
C -2.2100 1.9078 0.7807
O -1.2724 1.9900 1.8404
N -0.4299 -0.2641 -1.8045
C 0.6103 -1.2824 -1.7079
C 1.8117 -0.6122 -1.0449
S 2.9496 -1.8045 -0.2601
C 2.5462 -1.2454 1.4197
C 2.2216 0.2309 1.2554
C 1.2978 0.3337 0.0585
O 0.0103 -0.1094 0.4884
H -2.9622 -0.9048 -0.7076
H -1.6698 -2.0117 -0.2016
H -2.3583 -0.8748 0.9556
H -0.7739 2.1189 -0.8021
H -2.3267 1.4900 -1.3204
H -2.6150 2.9097 0.6485
H -3.0449 1.2555 1.0566
H -0.7274 1.1978 1.7813
H -1.1555 -0.5349 -2.4541
H 0.3158 -2.1570 -1.1185
H 0.8659 -1.6245 -2.7087
H 2.3714 -0.0425 -1.7850
H 1.6924 -1.7957 1.8096
H 3.4102 -1.4220 2.0551
H 3.1366 0.7832 1.0407
H 1.7543 0.6598 2.1422
H 1.2305 1.3571 -0.3137

Frequencies (harmonic, cm-1): 46, 60, 94, 150, 197, 209, 241, 282, 301, 309, 344, 388, 422, 427, 444, 490, 506, 531, 559, 598, 683, 702, 712, 756, 854, 863, 866, 884, 927, 931, 963, 977, 995, 1010, 1035, 1060, 1076, 1080, 1107, 1123, 1152, 1176, 1190, 1204, 1221, 1231, 1256, 1276, 1287, 1301, 1331, 1338, 1360, 1372, 1379, 1383, 1393, 1414, 1459, 1463, 1472, 1477, 1491, 1492, 1501, 1512, 1534, 3008, 3011, 3038, 3044, 3054, 3066, 3075, 3085, 3090, 3098, 3109, 3110, 3125, 3133, 3138, 3544, 3760
Zero-point energy: 690.0 kJ/mol
Entropy at 298.15 K (vibrations below 60 cm^-1 counted as 60): 459.8 J/(mol K)
Rotational constants (GHz): 1.270, 0.518, 0.425

### N#CCC[C@H]([SiH3])CO, C5H11NOSi

19
N#CCC[C@H]([SiH3])CO C5H11NOSi
N 2.2210 2.3402 0.7719
C 1.8434 1.3121 1.1437
C 1.3193 0.0083 1.5463
C -0.1483 -0.1590 1.1196
C -0.4480 0.1446 -0.3525
Si -2.3049 0.0577 -0.6544
C 0.2885 -0.7554 -1.3385
O 1.7027 -0.6090 -1.3125
H 1.9450 -0.7493 1.0818
H 1.4066 -0.0844 2.6282
H -0.7602 0.4905 1.7487
H -0.4398 -1.1864 1.3496
H -0.1623 1.1838 -0.5616
H -2.7846 -1.3208 -0.4192
H -2.6158 0.4427 -2.0450
H -2.9960 0.9690 0.2781
H -0.0850 -0.5823 -2.3526
H 0.1032 -1.8033 -1.0983
H 1.9154 0.3010 -1.5332

Frequencies (harmonic, cm-1): 50, 82, 115, 122, 194, 196, 214, 315, 341, 354, 376, 420, 569, 607, 640, 777, 833, 850, 923, 941, 961, 965, 968, 1018, 1049, 1109, 1130, 1161, 1190, 1255, 1297, 1351, 1376, 1391, 1400, 1427, 1472, 1491, 1514, 2242, 2254, 2259, 2294, 3001, 3012, 3034, 3075, 3079, 3081, 3138, 3826
Zero-point energy: 399.2 kJ/mol
Entropy at 298.15 K (vibrations below 60 cm^-1 counted as 60): 416.2 J/(mol K)
Rotational constants (GHz): 2.352, 1.048, 0.895

### CP(C)[C@]12CC[C@H](F)CN[C@@H]1CCCCNC2, C13H26FN2P

43
CP(C)[C@]12CC[C@H](F)CN[C@@H]1CCCCNC2 C13H26FN2P
C 0.0281 3.2823 -0.2088
P 0.1842 1.9608 1.0566
C 1.9058 2.3660 1.5780
C 0.4395 0.3634 0.0951
C 1.2192 0.5080 -1.2318
C 0.5278 0.9464 -2.5266
C -0.4624 -0.0770 -3.0347
F -0.6257 0.0761 -4.4157
C -1.8394 0.0596 -2.4023
N -1.7299 0.5557 -1.0410
C -0.9392 -0.3016 -0.1417
C -1.8211 -0.5862 1.0801
C -1.3353 -1.5167 2.1910
C -0.7277 -2.8417 1.7160
C 0.7901 -2.8519 1.5966
N 1.3166 -1.9412 0.5865
C 1.3400 -0.5299 0.9817
H -0.0178 4.2320 0.3256
H -0.8931 3.1504 -0.7695
H 0.8753 3.3142 -0.8948
H 2.2458 1.7122 2.3785
H 2.6229 2.3315 0.7555
H 1.8863 3.3841 1.9681
H 2.0622 1.1810 -1.0516
H 1.6616 -0.4738 -1.4371
H 1.3028 1.0363 -3.2906
H 0.0381 1.9123 -2.4338
H -0.0573 -1.0816 -2.8950
H -2.3682 -0.9002 -2.4733
H -2.3893 0.7920 -2.9944
H -2.6573 0.6771 -0.6598
H -0.7345 -1.2616 -0.6301
H -2.1137 0.3681 1.5242
H -2.7306 -1.0345 0.6657
H -2.2105 -1.7347 2.8056
H -0.6400 -1.0021 2.8547
H -1.1668 -3.1314 0.7578
H -0.9884 -3.6261 2.4297
H 1.1084 -3.8583 1.3210
H 1.2131 -2.6394 2.5905
H 2.2495 -2.2362 0.3442
H 1.0707 -0.4321 2.0357
H 2.3603 -0.1517 0.8944

Frequencies (harmonic, cm-1): 56, 67, 87, 110, 143, 157, 188, 213, 225, 236, 249, 258, 275, 286, 293, 306, 314, 320, 331, 349, 377, 402, 426, 482, 489, 509, 540, 553, 574, 647, 694, 720, 740, 752, 764, 817, 830, 841, 859, 870, 889, 901, 916, 934, 945, 969, 978, 995, 1026, 1046, 1053, 1066, 1073, 1113, 1121, 1142, 1147, 1160, 1166, 1193, 1196, 1209, 1223, 1251, 1274, 1292, 1303, 1308, 1311, 1325, 1346, 1351, 1353, 1358, 1370, 1380, 1384, 1393, 1400, 1408, 1418, 1423, 1425, 1466, 1472, 1474, 1481, 1486, 1488, 1489, 1491, 1496, 1500, 1505, 1507, 1511, 1530, 2939, 2968, 2999, 3001, 3005, 3022, 3026, 3026, 3028, 3043, 3044, 3050, 3055, 3064, 3070, 3072, 3074, 3080, 3089, 3104, 3106, 3131, 3135, 3151, 3541, 3565
Zero-point energy: 1017.8 kJ/mol
Entropy at 298.15 K (vibrations below 60 cm^-1 counted as 60): 546.6 J/(mol K)
Rotational constants (GHz): 0.494, 0.371, 0.287

### NCN(O)c1n[nH]c(/C=N/O)n1, C4H8N6O2

20
NCN(O)c1n[nH]c(/C=N/O)n1 C4H8N6O2
N -1.2284 1.0639 -2.5568
C -1.7820 -0.1770 -2.0856
N -0.8321 -1.1955 -1.6214
O 0.0135 -1.5367 -2.7149
C -0.0526 -0.8149 -0.5293
N 1.1375 -1.3372 -0.2782
N 1.4456 -0.7503 0.9044
C 0.4642 0.0714 1.2942
C 0.4790 0.8655 2.5085
N 1.5005 0.7905 3.2710
O 1.3504 1.6093 4.3813
N -0.5154 0.0618 0.4024
H -0.5569 0.8964 -3.2932
H -0.7636 1.5544 -1.8053
H -2.4468 0.0175 -1.2494
H -2.3416 -0.6496 -2.8873
H 0.0185 -2.4967 -2.6990
H 2.3192 -0.9356 1.3630
H -0.3755 1.4946 2.7291
H 2.1667 1.4681 4.8667

Frequencies (harmonic, cm-1): 47, 65, 94, 118, 158, 189, 206, 245, 296, 335, 359, 393, 429, 432, 451, 551, 579, 618, 653, 723, 778, 836, 857, 882, 951, 970, 1015, 1042, 1083, 1095, 1134, 1184, 1262, 1272, 1313, 1378, 1382, 1401, 1408, 1444, 1475, 1488, 1568, 1592, 1665, 1688, 3103, 3162, 3172, 3518, 3609, 3674, 3827, 3837
Zero-point energy: 400.8 kJ/mol
Entropy at 298.15 K (vibrations below 60 cm^-1 counted as 60): 449.6 J/(mol K)
Rotational constants (GHz): 2.493, 0.442, 0.393

### C(#C[C@H]1NCCC[C@H]1OCc1ccccc1)[C@H]1CCOC1, C18H23NO2

44
C(#C[C@H]1NCCC[C@H]1OCc1ccccc1)[C@H]1CCOC1 C18H23NO2
C 1.0518 -1.2615 -0.3497
C -0.0536 -0.8271 -0.1263
C -1.4100 -0.3024 0.1073
N -2.4725 -1.0896 -0.5224
C -2.5100 -2.4688 -0.0422
C -2.8404 -2.4620 1.4405
C -1.8364 -1.6081 2.2094
C -1.7325 -0.2178 1.6118
O -0.7528 0.4883 2.3499
C -0.9270 1.8928 2.3883
C -0.5178 2.6023 1.1222
C 0.7573 2.4003 0.5921
C 1.1428 3.0462 -0.5747
C 0.2590 3.9057 -1.2240
C -1.0105 4.1149 -0.6999
C -1.3953 3.4625 0.4689
C 2.4158 -1.6864 -0.6431
C 2.5718 -2.4614 -1.9795
C 3.5330 -1.5833 -2.7820
O 4.3021 -0.8917 -1.8100
C 3.3592 -0.4791 -0.8422
H -1.4562 0.7013 -0.3159
H -2.3388 -1.0745 -1.5246
H -3.2787 -2.9988 -0.6033
H -1.5543 -2.9867 -0.2019
H -2.8395 -3.4812 1.8280
H -3.8460 -2.0570 1.5725
H -2.1167 -1.5193 3.2588
H -0.8443 -2.0643 2.1717
H -2.6992 0.2940 1.6927
H -0.3041 2.2308 3.2165
H -1.9684 2.1366 2.6260
H 1.4328 1.7165 1.0891
H 2.1322 2.8829 -0.9801
H 0.5602 4.4072 -2.1328
H -1.7020 4.7782 -1.2005
H -2.3887 3.6174 0.8715
H 2.7867 -2.3001 0.1770
H 1.6166 -2.5959 -2.4807
H 3.0086 -3.4401 -1.7958
H 2.9779 -0.8631 -3.3936
H 4.2157 -2.1392 -3.4180
H 3.8926 -0.1930 0.0606
H 2.7796 0.3744 -1.2118

Frequencies (harmonic, cm-1): 5, 18, 23, 35, 41, 61, 64, 104, 128, 136, 172, 217, 238, 275, 298, 322, 354, 362, 391, 411, 421, 449, 468, 499, 502, 543, 578, 619, 623, 628, 646, 669, 710, 756, 773, 784, 825, 828, 861, 872, 891, 908, 923, 933, 951, 968, 972, 978, 988, 1006, 1016, 1020, 1029, 1048, 1056, 1070, 1073, 1084, 1106, 1109, 1138, 1145, 1152, 1162, 1173, 1181, 1194, 1196, 1220, 1236, 1244, 1248, 1271, 1288, 1291, 1310, 1316, 1320, 1333, 1341, 1342, 1346, 1359, 1369, 1377, 1382, 1401, 1402, 1409, 1417, 1484, 1488, 1490, 1495, 1497, 1499, 1513, 1514, 1528, 1532, 1633, 1653, 2296, 2970, 3000, 3000, 3004, 3004, 3039, 3043, 3069, 3076, 3082, 3085, 3086, 3090, 3099, 3126, 3128, 3139, 3168, 3176, 3187, 3193, 3205, 3534
Zero-point energy: 1002.0 kJ/mol
Entropy at 298.15 K (vibrations below 60 cm^-1 counted as 60): 600.8 J/(mol K)
Rotational constants (GHz): 0.326, 0.250, 0.167

### C(#C[C@H]1NCCC[C@@H]1OCc1ccccc1)[C@@H]1CCOC1, C18H23NO2

44
C(#C[C@H]1NCCC[C@@H]1OCc1ccccc1)[C@@H]1CCOC1 C18H23NO2
C -0.3478 -0.9204 1.4477
C -0.9823 -1.0106 0.4251
C -1.7418 -1.0007 -0.8250
N -3.1175 -0.5826 -0.5535
C -3.9131 -0.4281 -1.7655
C -3.2795 0.4954 -2.7982
C -1.8752 0.0035 -3.1262
C -1.0329 -0.1199 -1.8647
O 0.2158 -0.7290 -2.1492
C 1.2052 0.1833 -2.5935
C 1.7324 1.0585 -1.4856
C 2.2391 0.4734 -0.3241
C 2.7432 1.2650 0.6982
C 2.7441 2.6530 0.5745
C 2.2379 3.2425 -0.5764
C 1.7324 2.4447 -1.6007
C 0.4346 -0.8228 2.6709
C 1.5909 -1.8223 2.7781
C 1.8783 -1.8068 4.2760
O 0.6623 -1.4175 4.9231
C -0.3352 -1.1684 3.9436
H -1.7788 -2.0148 -1.2365
H -3.0979 0.2860 -0.0318
H -4.9012 -0.0734 -1.4740
H -4.0435 -1.4221 -2.2028
H -3.8912 0.5344 -3.7012
H -3.2344 1.5108 -2.3939
H -1.9268 -0.9852 -3.5903
H -1.3838 0.6690 -3.8376
H -0.8751 0.8689 -1.4144
H 0.8253 0.8078 -3.4086
H 2.0054 -0.4372 -2.9955
H 2.2176 -0.6040 -0.2271
H 3.1400 0.8047 1.5933
H 3.1369 3.2682 1.3716
H 2.2333 4.3186 -0.6779
H 1.3362 2.9050 -2.4974
H 0.8292 0.1923 2.7652
H 2.4541 -1.5435 2.1774
H 1.2451 -2.8032 2.4533
H 2.1900 -2.7806 4.6526
H 2.6475 -1.0743 4.5286
H -0.9490 -2.0585 3.7755
H -0.9699 -0.3588 4.2967

Frequencies (harmonic, cm-1): 9, 26, 39, 44, 48, 68, 69, 92, 108, 134, 164, 184, 215, 233, 297, 324, 334, 354, 388, 411, 434, 459, 460, 482, 499, 507, 543, 563, 590, 622, 628, 676, 709, 756, 757, 826, 832, 856, 860, 864, 883, 913, 922, 925, 934, 967, 982, 987, 993, 997, 1004, 1010, 1019, 1045, 1051, 1070, 1098, 1106, 1116, 1122, 1136, 1148, 1156, 1160, 1173, 1191, 1196, 1199, 1202, 1236, 1238, 1243, 1263, 1284, 1288, 1299, 1314, 1317, 1335, 1344, 1347, 1355, 1358, 1378, 1383, 1386, 1392, 1398, 1406, 1412, 1483, 1488, 1489, 1498, 1499, 1501, 1504, 1528, 1532, 1540, 1634, 1654, 2316, 2991, 3015, 3017, 3021, 3024, 3027, 3031, 3036, 3042, 3066, 3075, 3082, 3085, 3092, 3094, 3114, 3125, 3166, 3173, 3188, 3192, 3204, 3509
Zero-point energy: 999.9 kJ/mol
Entropy at 298.15 K (vibrations below 60 cm^-1 counted as 60): 607.7 J/(mol K)
Rotational constants (GHz): 0.358, 0.224, 0.156